Geometry (calculated, gas phase, Å, at the energy minimum):

N#CC[C@@H](CO)CS, C5H9NOS:

Rotational constants (GHz): 2.086, 1.142, 0.848

17
N#CC[C@@H](CO)CS C5H9NOS
N -0.7739 2.7338 1.0671
C -0.9976 1.6107 0.9050
C -1.2127 0.1823 0.6714
C -0.0295 -0.4434 -0.0763
C 0.1433 0.1845 -1.4482
O -1.0677 -0.0019 -2.1645
C 1.2772 -0.3334 0.7013
S 1.2807 -1.1974 2.2952
H -2.1211 0.0592 0.0860
H -1.3455 -0.3081 1.6346
H -0.2709 -1.4992 -0.2214
H 0.9781 -0.2986 -1.9634
H 0.3742 1.2491 -1.3403
H -1.0146 0.4838 -2.9883
H 2.1086 -0.6967 0.1003
H 1.4836 0.7095 0.9480
H 1.1878 -2.4341 1.7935

C=CCOC(=O)[C@@H](O)C(F)(F)F, C6H7F3O3:

Rotational constants (GHz): 1.571, 0.610, 0.550

19
C=CCOC(=O)[C@@H](O)C(F)(F)F C6H7F3O3
C 2.6026 1.2794 0.7538
C 1.9089 1.2520 -0.3816
C 1.6398 -0.0097 -1.1295
O 0.2142 -0.2913 -1.1406
C -0.2529 -0.8969 -0.0589
O 0.4018 -1.3164 0.8611
C -1.7699 -1.0459 -0.0796
O -2.1636 -1.9765 0.8749
C -2.4404 0.2994 0.2046
F -2.0159 0.8161 1.3595
F -3.7592 0.1543 0.2803
F -2.1820 1.1859 -0.7598
H 2.9930 0.3702 1.1903
H 2.7885 2.2066 1.2752
H 1.5000 2.1617 -0.8030
H 1.8933 0.0789 -2.1817
H 2.1633 -0.8534 -0.6872
H -2.0960 -1.3586 -1.0717
H -1.4255 -2.0556 1.4939